Bond strengths of c1ccc(CPOc2ccccc2)cc1, computed (isolated molecules, 298.15 K, ±3 kJ/mol)

bond,radicals formed,bond dissociation enthalpy (kJ/mol)
C-H,[c]1ccc(OPCc2ccccc2)cc1 + [H],475
C-H,[c]1ccc(CPOc2ccccc2)cc1 + [H],473
C-H,[c]1ccccc1OPCc1ccccc1 + [H],472
C-H,[c]1ccccc1CPOc1ccccc1 + [H],472
C-H,[c]1cccc(OPCc2ccccc2)c1 + [H],471
C-H,[c]1cccc(CPOc2ccccc2)c1 + [H],471
C-C,[c]1ccccc1 + [CH2]POc1ccccc1,421
C-H,[CH](POc1ccccc1)c1ccccc1 + [H],367
P-H,c1ccc(C[P]Oc2ccccc2)cc1 + [H],324
C-O,[O]PCc1ccccc1 + [c]1ccccc1,310
O-P,[PH]Cc1ccccc1 + [O]c1ccccc1,273
C-P,[CH2]c1ccccc1 + [PH]Oc1ccccc1,253